## Vibrations of CC/C=C\N(C)CC(C)=O, C8H15NO (calculated, isolated molecules, harmonic)

Vibrational wavenumbers, cm⁻¹: 26, 47, 76, 96, 133, 146, 168, 211, 239, 261, 326, 342, 369, 435, 507, 511, 550, 699, 756, 798, 812, 846, 895, 933, 962, 1018, 1048, 1066, 1076, 1099, 1130, 1153, 1193, 1242, 1266, 1270, 1300, 1315, 1342, 1380, 1398, 1415, 1438, 1459, 1466, 1476, 1484, 1492, 1501, 1507, 1512, 1517, 1707, 1775, 2978, 2985, 3018, 3038, 3047, 3060, 3073, 3085, 3106, 3114, 3118, 3119, 3142, 3165, 3165
Zero-point energy: 137.8 kcal/mol
Entropy at 298.15 K (vibrations below 60 cm^-1 counted as 60): 458.7 J/(mol K)
Rotational constants (GHz): 1.926, 0.752, 0.627